# Reaction energies, calculated (gas phase, 298.15 K, ±2 to 5 kJ/mol)

| reaction | ΔH (kJ/mol) |
| --- | --- |
| COC(=O)N1CC(C)CC1=O + ClCl -> COC(=O)N1CC(C)(Cl)CC1=O + Cl | -130.2 |
| COC(=O)N1CC(C)CC1=O + ClCl -> COC(=O)N1CC(CCl)CC1=O + Cl | -115.9 |
| COC(=O)N1CC(C)CC1=O + O -> CC1CC(=O)N(C(=O)O)C1 + CO | -7.1 |
| O=C(c1cccc2nnoc12)N(C=NO)c1ccccc1 + ClCl -> O=C(c1cc(Cl)cc2nnoc12)N(C=NO)c1ccccc1 + Cl | -113.8 |
| O=C(c1cccc2nnoc12)N(C=NO)c1ccccc1 + O[N+](=O)[O-] -> O=C(c1c([N+](=O)[O-])ccc2nnoc12)N(C=NO)c1ccccc1 + O | -106.2 |
| O=C(c1cccc2nnoc12)N(C=NO)c1ccccc1 + [H][H] -> O=C(c1cccc2nnoc12)N(CNO)c1ccccc1 | -72.5 |
| COCC(=O)OCBr + C -> CC(=O)OCBr + COC | 12.2 |
| COCC(=O)OCBr + Cl -> COCC(=O)OCCl + Br | 6.4 |
| COCC(=O)OCBr + O -> COCC(=O)O + OCBr | 0.4 |
| COCC(=O)OCBr + N -> COCC(=O)OCN + Br | -13.3 |
| O=C(NC(Br)Cc1ccccc1)c1ccccc1 + C -> CC(Br)NC(=O)c1ccccc1 + Cc1ccccc1 | 17.6 |
| O=C(NC(Br)Cc1ccccc1)c1ccccc1 + Cl -> O=C(NC(Cl)Cc1ccccc1)c1ccccc1 + Br | 8.4 |
| O=C(NC(Br)Cc1ccccc1)c1ccccc1 -> O=C(NC=Cc1ccccc1)c1ccccc1 + Br | 58.4 |
| O=C(NC(Br)Cc1ccccc1)c1ccccc1 + O[N+](=O)[O-] -> O=C(NC(Br)Cc1ccccc1[N+](=O)[O-])c1ccccc1 + O | -110.0 |
| C=CCCCS(=O)(=O)C=C + C=CC=C -> C=CCCCS(=O)(=O)C1CC=CCC1 | -182.3 |
| C=CCCCS(=O)(=O)C=C + Cl -> C=CS(=O)(=O)CCCC(C)Cl | -76.5 |
| C=CCCCS(=O)(=O)C=C + C=CC=C -> C=CS(=O)(=O)CCCC1CC=CCC1 | -165.1 |
| C=CCCCS(=O)(=O)C=C + [H][H] -> C=CCCCS(=O)(=O)CC | -141.5 |
| C=CCN(CC=NO)Cc1nnc(N(C)C2CN2)o1 + ClCl -> C=CCN(CC=NO)Cc1nnc(N(C)C2(Cl)CN2)o1 + Cl | -123.0 |
| C=CCN(CC=NO)Cc1nnc(N(C)C2CN2)o1 + O -> CC(O)CN(CC=NO)Cc1nnc(N(C)C2CN2)o1 | -87.1 |
| C=CCN(CC=NO)Cc1nnc(N(C)C2CN2)o1 + C=CC=C -> CN(c1nnc(CN(CC=NO)CC2CC=CCC2)o1)C1CN1 | -163.6 |
| C=CCN(CC=NO)Cc1nnc(N(C)C2CN2)o1 + [H][H] -> C=CCN(CCNO)Cc1nnc(N(C)C2CN2)o1 | -54.7 |